## Enthalpies of isomers of C6H8O5, calculated (isolated molecules, 298.15 K, ±0.2 kcal/mol)

isomer: relative enthalpy (kcal/mol)
- O=C1O[C@@H](C(=O)O)C[C@@H]1CO: 0.0
- O=C1O[C@@H](C(=O)O)C[C@H]1CO: 1.2